# Conformers of C=C[C@@H](C[C@@H](C=C)C(C)=O)[S@@](C)=O, computed (isolated molecules, atoms numbered as in the SMILES, hydrogens last, ±0.4 kJ/mol)

conformer: shape | relative energy (kJ/mol)
1: C1-C2-C3-C4 119°; C2-C3-C4-C5 179°; C3-C4-C5-C6 156°; C4-C5-C6-C7 -126°; C4-C5-C8-C9 158° | 0.00
2: C1-C2-C3-C4 128°; C2-C3-C4-C5 -156°; C3-C4-C5-C6 69°; C4-C5-C6-C7 -115°; C4-C5-C8-C9 119° | 2.06
3: C1-C2-C3-C4 122°; C2-C3-C4-C5 -174°; C3-C4-C5-C6 50°; C4-C5-C6-C7 86°; C4-C5-C8-C9 158° | 5.69
4: C1-C2-C3-C4 124°; C2-C3-C4-C5 -52°; C3-C4-C5-C6 178°; C4-C5-C6-C7 6°; C4-C5-C8-C9 158° | 6.31
5: C1-C2-C3-C4 127°; C2-C3-C4-C5 -62°; C3-C4-C5-C6 -47°; C4-C5-C6-C7 -109°; C4-C5-C8-C9 -164° | 6.68